Conformers (calculated, isolated molecules, atoms numbered as in the SMILES, hydrogens last, ±0.1 kcal/mol):

NC[C@@H]1C=C[C@@H](CCO)C=C1

conformer,shape,ΔE (kcal/mol)
1,H12-N1-C2-C3 -58°; N1-C2-C3-C4 62°; C5-C6-C7-C8 63°; C6-C7-C8-O9 180°; C7-C8-O9-H24 -179°,0.00
2,H12-N1-C2-C3 -73°; N1-C2-C3-C4 -64°; C5-C6-C7-C8 61°; C6-C7-C8-O9 72°; C7-C8-O9-H24 -61°,0.18
3,H12-N1-C2-C3 -57°; N1-C2-C3-C4 62°; C5-C6-C7-C8 -172°; C6-C7-C8-O9 58°; C7-C8-O9-H24 64°,0.19
4,H12-N1-C2-C3 -58°; N1-C2-C3-C4 62°; C5-C6-C7-C8 -170°; C6-C7-C8-O9 174°; C7-C8-O9-H24 63°,0.74
5,H12-N1-C2-C3 -58°; N1-C2-C3-C4 62°; C5-C6-C7-C8 -167°; C6-C7-C8-O9 -68°; C7-C8-O9-H24 -59°,0.93

CS[C@H]1CC[C@@H](CN)C1

conformer,shape,ΔE (kcal/mol)
1,C1-S2-C3-C4 175°; C5-C6-C7-N8 -64°; C6-C7-N8-H21 -177°,0.00
2,C1-S2-C3-C4 178°; C5-C6-C7-N8 -178°; C6-C7-N8-H21 174°,0.05
3,C1-S2-C3-C4 65°; C5-C6-C7-N8 -177°; C6-C7-N8-H21 -66°,0.07
4,C1-S2-C3-C4 176°; C5-C6-C7-N8 -63°; C6-C7-N8-H21 59°,0.22
5,C1-S2-C3-C4 176°; C5-C6-C7-N8 -179°; C6-C7-N8-H21 -59°,0.25